**Computed enthalpies of isomers (isolated molecules, 298.15 K)**

C15H17B (±3 kJ/mol):

isomer,relative enthalpy (kJ/mol)
Cc1ccc(BCCc2ccccc2)cc1,0
B(CCc1ccccc1)Cc1ccccc1,12

C8H12BNO3 (±1 kJ/mol):

isomer,relative enthalpy (kJ/mol)
CN(/C=C/B(O)O)Cc1ccco1,0
CN(/C=C\B(O)O)Cc1ccco1,18

C9H7ClO2 (±0.9 kJ/mol):

isomer,relative enthalpy (kJ/mol)
O=C(O)/C=C/c1ccc(Cl)cc1,0
O=C(O)/C=C\c1ccc(Cl)cc1,21